# Vibrations, computed (gas phase, harmonic)

## C=C[C@H](S)OC(=O)CC(F)(F)F, C6H7F3O2S

Vibrational wavenumbers, cm⁻¹: 21, 49, 81, 91, 105, 118, 171, 233, 308, 316, 338, 347, 353, 410, 532, 538, 560, 607, 615, 666, 763, 789, 868, 897, 945, 950, 955, 979, 1014, 1052, 1128, 1146, 1156, 1246, 1258, 1311, 1320, 1322, 1370, 1434, 1454, 1460, 1696, 1814, 2704, 3091, 3104, 3145, 3167, 3186, 3263
Zero-point energy: 338 kJ/mol
Entropy at 298.15 K (vibrations below 60 cm^-1 counted as 60): 470.7 J/(mol K)
Rotational constants (GHz): 1.655, 0.377, 0.338

## N=C(Cc1ccco1)OCC1CCC1, C11H15NO2

Vibrational wavenumbers, cm⁻¹: 19, 36, 61, 63, 65, 109, 146, 186, 257, 262, 312, 332, 426, 458, 552, 611, 612, 644, 686, 750, 775, 777, 800, 829, 864, 880, 900, 904, 918, 923, 938, 941, 965, 976, 989, 1020, 1032, 1089, 1106, 1128, 1143, 1175, 1192, 1198, 1208, 1239, 1243, 1259, 1261, 1275, 1282, 1290, 1303, 1315, 1359, 1405, 1427, 1448, 1460, 1484, 1491, 1511, 1521, 1550, 1649, 1711, 3044, 3054, 3056, 3064, 3065, 3069, 3095, 3111, 3116, 3123, 3135, 3257, 3269, 3294, 3508
Zero-point energy: 646 kJ/mol
Entropy at 298.15 K (vibrations below 60 cm^-1 counted as 60): 490.7 J/(mol K)
Rotational constants (GHz): 2.683, 0.233, 0.229

## CO[C@H]1S[C@H](S(N)(=O)=O)NC[C@]1(C)N[C@H](N)c1cnccn1, C11H20N6O3S2

Vibrational wavenumbers, cm⁻¹: 29, 32, 42, 48, 60, 76, 115, 123, 143, 165, 186, 190, 207, 223, 252, 255, 266, 282, 286, 294, 314, 328, 354, 371, 393, 401, 415, 421, 441, 459, 473, 494, 508, 532, 548, 581, 605, 645, 651, 694, 718, 744, 757, 784, 805, 815, 839, 862, 878, 913, 923, 938, 968, 973, 979, 992, 1013, 1036, 1041, 1080, 1090, 1094, 1130, 1137, 1150, 1165, 1175, 1178, 1186, 1199, 1204, 1214, 1227, 1233, 1251, 1264, 1278, 1300, 1318, 1355, 1361, 1368, 1383, 1407, 1413, 1420, 1432, 1476, 1481, 1494, 1497, 1501, 1505, 1517, 1521, 1548, 1583, 1588, 1626, 1639, 2982, 3014, 3050, 3060, 3065, 3079, 3085, 3115, 3130, 3145, 3149, 3181, 3198, 3202, 3494, 3508, 3517, 3538, 3591, 3653
Zero-point energy: 895 kJ/mol
Entropy at 298.15 K (vibrations below 60 cm^-1 counted as 60): 642.7 J/(mol K)
Rotational constants (GHz): 0.501, 0.132, 0.121